Isomers, computed (isolated molecules, 298.15 K):

C4H8N2O5S (±0.02 eV):

isomer	enthalpy above the lowest of these (eV)
NC(=O)CS(=O)(=O)NCC(=O)O	0.120
CS(=O)(=O)[C@H](NC(N)=O)C(=O)O	0.001
CC(=O)CNS(=O)(=O)C[N+](=O)[O-]	4.150
COC(=O)NC(=O)NS(C)(=O)=O	0.000
CC(=O)CS(=O)(=O)NC[N+](=O)[O-]	3.890
NC(=O)CNS(=O)(=O)CC(=O)O	0.155

C7H11NO4 (±0.01 eV):

isomer	enthalpy above the lowest of these (eV)
C=CO[C@H](/C=C/CCO)[N+](=O)[O-]	0.043
C=CO[C@H](/C=C\CCO)[N+](=O)[O-]	0.000

C6H3F4N3O2 (±0.011 eV):

isomer	enthalpy above the lowest of these (eV)
O=C(O/C=C\C(F)(F)F)n1ncc(F)n1	0.096
O=C(O/C=C/C(F)(F)F)n1ncc(F)n1	0.000